Computed electron affinities of radicals (isolated molecules, 298.15 K, ±0.5 kcal/mol)

radical: anion | electron affinity (kcal/mol)
- N#C[C]1CC(F)CO1: N#C[C-]1CC(F)CO1 | 29.7
- CC(O)[C](O)S(C)=O: CC(O)[C-](O)S(C)=O | 36.8
- O=C(O)[C]1CCCC1S: O=C(O)[C-]1CCCC1S | 43.3
- N#CN1CC[C](C=O)C1: N#CN1CC[C-](C=O)C1 | 52.7
- [CH2]S(=O)C(O)C(C)O: [CH2-]S(=O)C(O)C(C)O | 53.3
- CC(=O)[CH]CC(N)=S: CC(=O)[CH-]CC(N)=S | 60.5
- [CH2]C(=O)CCC(N)=S: [CH2-]C(=O)CCC(N)=S | 64.8
- CC([O])C(O)S(C)=O: CC([O-])C(O)S(C)=O | 65.5
- O=C([CH]B(O)O)CCO: O=C([CH-]B(O)O)CCO | 67.4
- CC(=O)CCC([NH])=S: CC(=O)CCC([NH-])=S | 69.0
- O=C(O)C1CCCC1[S]: O=C(O)C1CCCC1[S-] | 69.3
- [C]#CC1(C)OCCO1: [C-]#CC1(C)OCCO1 | 75.4
- CC#CC=CC([O])=O: CC#CC=CC(=O)[O-] | 82.1
- [O]C(=O)C1CCCC1S: O=C([O-])C1CCCC1S | 86.5
- [O]B(O)CC(=O)CCO: O=C(CCO)CB([O-])O | 90.9